# Electron affinities of radicals, calculated (isolated molecules, 298.15 K, ±3 kJ/mol)

| radical | anion | electron affinity (kJ/mol) |
| --- | --- | --- |
| CC1[N]CCCC1Cl | CC1[N-]CCCC1Cl | 130 |
| CC1NCCCC1OC(=O)c1cccc2c1[N]C=N2 | CC1NCCCC1OC(=O)c1cccc2nc[n-]c12 | 355 |
| CC1[N]CCCCCO1 | CC1[N-]CCCCCO1 | 124 |
| CC1OC[N]C(NC(=O)C2CCSCC2)CC1Cc1nn[nH]n1 | CC1OC[N-]C(NC(=O)C2CCSCC2)CC1Cc1nn[nH]n1 | 184 |
| CC1OCNC([N]C(=O)C2CCSCC2)CC1Cc1nn[nH]n1 | CC1OCNC([N-]C(=O)C2CCSCC2)CC1Cc1nn[nH]n1 | 306 |
| CC1OCNC(NC(=O)[C]2CCSCC2)CC1Cc1nn[nH]n1 | CC1OCNC(NC(=O)[C-]2CCSCC2)CC1Cc1nn[nH]n1 | 162 |
| CC1OCNC(NC(=O)C2CCSCC2)CC1CC1=N[N]N=N1 | CC1OCNC(NC(=O)C2CCSCC2)CC1Cc1nn[n-]n1 | 417 |
| CC1OC[N]CC1OC(F)(F)F | CC1OC[N-]CC1OC(F)(F)F | 172 |